Computed conformers (gas phase, atoms numbered as in the SMILES, hydrogens last, ±0.1 kcal/mol):

**C[Si](C)(C)c1ccnnc1CC[C@H]1[C@@H]2SCN[C@H]2C[C@H]1O**

conformer: shape, energy above the lowest (kcal/mol)
1: C1-Si2-C5-C6 123°; N9-C10-C11-C12 36°; C10-C11-C12-C13 62°; C11-C12-C13-C14 155°; C19-C20-O21-H46 -170°; hydrogen bond O21-H···N9 1.97 Å, 0.00
2: C1-Si2-C5-C6 7°; N9-C10-C11-C12 -90°; C10-C11-C12-C13 43°; C11-C12-C13-C14 -66°; C19-C20-O21-H46 59°; hydrogen bond O21-H···N9 1.92 Å, 1.22
3: C1-Si2-C5-C6 -59°; N9-C10-C11-C12 68°; C10-C11-C12-C13 45°; C11-C12-C13-C14 157°; C19-C20-O21-H46 -168°; hydrogen bond O21-H···N9 2.09 Å, 2.47
4: C1-Si2-C5-C6 4°; N9-C10-C11-C12 9°; C10-C11-C12-C13 174°; C11-C12-C13-C14 65°; C19-C20-O21-H46 -178°, 3.04
5: C1-Si2-C5-C6 -113°; N9-C10-C11-C12 38°; C10-C11-C12-C13 60°; C11-C12-C13-C14 152°; C19-C20-O21-H46 -171°; hydrogen bond O21-H···N9 1.98 Å, 3.67

**C[Si](C)(C)c1ccnnc1CC[C@H]1[C@@H]2SCN[C@H]2C[C@@H]1O**

1: C1-Si2-C5-C6 111°; N9-C10-C11-C12 84°; C10-C11-C12-C13 -64°; C11-C12-C13-C14 -176°; C19-C20-O21-H46 -156°; hydrogen bond O21-H···N9 1.94 Å, 0.00
2: C1-Si2-C5-C6 -83°; N9-C10-C11-C12 101°; C10-C11-C12-C13 -58°; C11-C12-C13-C14 -180°; C19-C20-O21-H46 -166°; hydrogen bond O21-H···N9 1.99 Å, 0.73
3: C1-Si2-C5-C6 -12°; N9-C10-C11-C12 -12°; C10-C11-C12-C13 -178°; C11-C12-C13-C14 66°; C19-C20-O21-H46 73°, 4.30

**O=S(=O)(c1ccc2nonc2c1)c1ncco1**

1: O1-S2-C4-C5 172°; O1-S2-C13-N14 -166°, 0.00
2: O1-S2-C4-C5 -34°; O1-S2-C13-N14 97°, 0.33
3: O1-S2-C4-C5 -31°; O1-S2-C13-N14 -158°, 0.49

**CC(C)(C)[C@H]1C[C@H]1/C=C/F**

1: C1-C2-C5-C6 -26°; C6-C7-C8-C9 -157°, 0.00
2: C1-C2-C5-C6 -150°; C6-C7-C8-C9 -33°, 0.09

**CC(C)(C)[C@H]1C[C@@H]1/C=C/F**

1: C1-C2-C5-C6 -35°; C6-C7-C8-C9 25°, 0.00
2: C1-C2-C5-C6 -162°; C6-C7-C8-C9 -100°, 0.08

**CC(C)(C)[C@H]1C[C@@H]1/C=C\F**

1: C1-C2-C5-C6 -156°; C6-C7-C8-C9 148°, 0.00
2: C1-C2-C5-C6 -158°; C6-C7-C8-C9 -32°, 1.81